Geometry of CC(=O)N[C@H](O)/C=C/C(=O)c1ccncc1, C11H12N2O3 (calculated, isolated molecules, Å, at the energy minimum)

28
CC(=O)N[C@H](O)/C=C/C(=O)c1ccncc1
C 0.69 0.87 -1.54
O 1.09 2.01 -1.40
C -0.19 0.23 -0.53
H -2.39 -1.26 2.00
C -1.50 0.36 1.58
H -0.35 -0.80 5.52
C 0.91 -1.75 -4.28
O -1.76 -0.99 1.32
H 3.27 0.21 -5.33
H 2.59 1.51 -3.31
H -1.34 0.54 6.06
H 0.45 -2.68 -4.59
H -2.44 0.92 1.64
H 0.18 0.86 5.19
H -0.33 -1.54 -2.55
C -0.69 0.20 5.27
N 1.90 -1.29 -5.06
C 2.47 -0.15 -4.69
H -0.46 -0.81 -0.62
C -0.64 0.94 0.51
C 0.48 -1.11 -3.12
O -2.62 -0.28 3.94
C 1.08 0.09 -2.75
H -0.37 1.98 0.60
N -0.83 0.55 2.86
C 2.10 0.58 -3.56
C -1.47 0.14 3.99
H 0.16 0.66 2.88

Rotational constants (GHz): 1.619, 0.179, 0.168